## Computed bond strengths (gas phase, 298.15 K, from a machine-learned potential, ±1.9 kJ/mol)

### COC(=O)c1ncon1

bond  radicals formed                           bond dissociation enthalpy (kJ/mol)
C-H   COC(=O)c1n[c]on1 + [H] (hydrogen atom)    501.3
C-C   CO[C]=O + [c]1ncon1                       448.7
C-O   C[O] (methoxy radical) + O=[C]c1ncon1     422.2
C-H   [CH2]OC(=O)c1ncon1 + [H] (hydrogen atom)  417.3
C-O   [CH3] (methyl radical) + [O]C(=O)c1ncon1  375.9

### N#CCCC(=O)S

bond  radicals formed                       bond dissociation enthalpy (kJ/mol)
C-C   [C]#N + [CH2]CC(=O)S                  502.6
C-H   N#CC[CH]C(=O)S + [H] (hydrogen atom)  396.0
C-H   N#C[CH]CC(=O)S + [H] (hydrogen atom)  391.7
S-H   N#CCCC(=O)[S] + [H] (hydrogen atom)   372.8
C-C   [CH2]CC#N + O=[C]S                    341.2
C-C   [CH2]C#N + [CH2]C(=O)S                325.0
C-S   N#CCC[C]=O + [SH] (sulfanyl radical)  313.1

### CC(O)(O)CC1CC1

bond  radicals formed                           bond dissociation enthalpy (kJ/mol)
C-H   CC(O)(O)CC1[CH]C1 + [H] (hydrogen atom)   455.3
O-H   CC([O])(O)CC1CC1 + [H] (hydrogen atom)    449.3
C-H   CC(O)(O)C[C]1CC1 + [H] (hydrogen atom)    448.2
C-H   [CH2]C(O)(O)CC1CC1 + [H] (hydrogen atom)  432.4
C-C   [CH2]C(C)(O)O + [CH]1CC1                  421.7
C-O   C[C](O)CC1CC1 + [OH] (hydroxyl radical)   419.0
C-H   CC(O)(O)[CH]C1CC1 + [H] (hydrogen atom)   414.7
C-C   [CH3] (methyl radical) + O[C](O)CC1CC1    380.2
C-C   C[C](O)O + [CH2]C1CC1                     362.6

### CC(=S)CCl

bond  radicals formed                      bond dissociation enthalpy (kJ/mol)
C-C   [CH3] (methyl radical) + S=[C]CCl    362.2
C-H   [CH2]C(=S)CCl + [H] (hydrogen atom)  347.4
C-C   C[C]=S + [CH2]Cl                     338.3
C-H   CC(=S)[CH]Cl + [H] (hydrogen atom)   329.1
C-Cl  [CH2]C(C)=S + [Cl] (chlorine atom)   271.1

### C#CCCC(=N)OC

bond  radicals formed                         bond dissociation enthalpy (kJ/mol)
C-H   [C]#CCCC(=N)OC + [H] (hydrogen atom)    557.9
C-C   [C]#C + [CH2]CC(=N)OC                   520.9
C-H   C#CCCC(=N)O[CH2] + [H] (hydrogen atom)  415.4
N-H   C#CCCC(=[N])OC + [H] (hydrogen atom)    411.7
C-O   C#CCC[C]=N + C[O] (methoxy radical)     407.2
C-C   C#CC[CH2] + CO[C]=N                     396.4
C-H   C#CC[CH]C(=N)OC + [H] (hydrogen atom)   390.1
C-H   C#C[CH]CC(=N)OC + [H] (hydrogen atom)   374.3
C-O   C#CCCC(=N)[O] + [CH3] (methyl radical)  327.3
C-C   C#C[CH2] + [CH2]C(=N)OC                 302.1

### C[Si](C)(C)C=CBr

bond  radicals formed                             bond dissociation enthalpy (kJ/mol)
C-H   C[Si](C)(C)C=[C]Br + [H] (hydrogen atom)    438.2
C-Si  C[Si](C)C + [CH]=CBr                        425.6
C-H   [CH2][Si](C)(C)C=CBr + [H] (hydrogen atom)  424.0
C-H   C[Si](C)(C)[C]=CBr + [H] (hydrogen atom)    418.2
C-Si  [CH3] (methyl radical) + C[Si](C)C=CBr      382.8
C-Br  [CH]=C[Si](C)(C)C + [Br] (bromine atom)     325.1

### N#Cc1cncc(F)c1

bond  radicals formed                         bond dissociation enthalpy (kJ/mol)
C-C   [C]#N + Fc1c[c]cnc1                     549.6
C-F   N#Cc1c[c]cnc1 + [F] (fluorine atom)     522.5
C-H   N#Cc1[c]c(F)cnc1 + [H] (hydrogen atom)  488.6
C-H   N#Cc1[c]ncc(F)c1 + [H] (hydrogen atom)  459.7
C-H   N#Cc1cn[c]c(F)c1 + [H] (hydrogen atom)  455.7